Calculated enthalpies of isomers of C11H13FN2O (isolated molecules, 298.15 K, machine-learned potential, ±1 kJ/mol)

isomer	relative enthalpy (kJ/mol)
CN(C)/C=N/C(=O)Cc1ccc(F)cc1	0.0
CN(C)/C=N\C(=O)Cc1ccc(F)cc1	19.6